## Isomers, calculated (isolated molecules, 298.15 K)

### C7H11NO2S (±2 kJ/mol)

{"isomer": "CC(=O)CCC(=S)NC(C)=O", "relative_enthalpy_kj_per_mol": 0}
{"isomer": "CSC[C@H](CC#N)OC(C)=O", "relative_enthalpy_kj_per_mol": 26}
{"isomer": "C=C[C@H](CO)S/C=C\\C(N)=O", "relative_enthalpy_kj_per_mol": 126}
{"isomer": "C=C[C@H](S/C=C/CN)C(=O)O", "relative_enthalpy_kj_per_mol": 128}
{"isomer": "C=C(CO/C=C/C(N)=O)SC", "relative_enthalpy_kj_per_mol": 136}
{"isomer": "C=C(CO/C=C\\S)NC(C)=O", "relative_enthalpy_kj_per_mol": 136}
{"isomer": "C=C(/C=C\\NC(C)=O)[S@](C)=O", "relative_enthalpy_kj_per_mol": 136}
{"isomer": "C=C(S)CO/C=C\\NC(C)=O", "relative_enthalpy_kj_per_mol": 139}
{"isomer": "C=C[C@H](OC)S/C=C\\C(N)=O", "relative_enthalpy_kj_per_mol": 147}
{"isomer": "C=C[C@H](S/C=C/OC)C(N)=O", "relative_enthalpy_kj_per_mol": 155}
{"isomer": "C[S@](=O)[C@@H](N)Cc1ccco1", "relative_enthalpy_kj_per_mol": 164}
{"isomer": "C[S@](=O)[C@](O)(C#N)CC1CC1", "relative_enthalpy_kj_per_mol": 226}

### C19H25N (±4 kJ/mol)

{"isomer": "CC(C)c1ccccc1[C@H](Cc1ccccc1)N(C)C", "relative_enthalpy_kj_per_mol": 0}
{"isomer": "C(=C/[C@]12CCCN[C@@]13CC[C@H]3CCC2)/c1ccccc1", "relative_enthalpy_kj_per_mol": 92}

### C15H20ClF3O2 (±1.3 kJ/mol)

{"isomer": "O=C(Cl)[C@]1(F)OCCC[C@H]1C[C@@H]1C[C@H]2CC[C@@H](C(F)F)[C@@H]12", "relative_enthalpy_kj_per_mol": 0}
{"isomer": "O=C(Cl)[C@]1(F)OCCC[C@H]1C[C@@H]1C[C@@H]2CC[C@@H](C(F)F)[C@@H]21", "relative_enthalpy_kj_per_mol": 14}
{"isomer": "O=C(Cl)[C@]1(F)OCCC[C@H]1C[C@@H]1C[C@@H]2CC[C@@H](C(F)F)[C@H]21", "relative_enthalpy_kj_per_mol": 79}
{"isomer": "O=C(Cl)[C@]1(F)OCCC[C@H]1C[C@H]1C[C@@H]2CC[C@@H](C(F)F)[C@H]21", "relative_enthalpy_kj_per_mol": 96}